**Enthalpies of homolysis, computed (isolated molecules, 298.15 K, some bonds left out, ±0.5 kcal/mol)**

**NC(=O)CCCCC(N)=O**

{"bond": "C-N", "radicals_formed": "[NH2] + NC(=O)CCCC[C]=O", "enthalpy_of_homolysis_kcal_per_mol": 101.0}
{"bond": "C-C", "radicals_formed": "N[C]=O + [CH2]CCCC(N)=O", "enthalpy_of_homolysis_kcal_per_mol": 90.4}
{"bond": "C-C", "radicals_formed": "[CH2]C(N)=O + [CH2]CCC(N)=O", "enthalpy_of_homolysis_kcal_per_mol": 89.4}
{"bond": "C-C", "radicals_formed": "[CH2]CC(N)=O + [CH2]CC(N)=O", "enthalpy_of_homolysis_kcal_per_mol": 92.5}
{"bond": "N-H", "radicals_formed": "[NH]C(=O)CCCCC(N)=O + [H]", "enthalpy_of_homolysis_kcal_per_mol": 114.2}
{"bond": "C-H", "radicals_formed": "NC(=O)[CH]CCCC(N)=O + [H]", "enthalpy_of_homolysis_kcal_per_mol": 96.5}
{"bond": "C-H", "radicals_formed": "NC(=O)C[CH]CCC(N)=O + [H]", "enthalpy_of_homolysis_kcal_per_mol": 97.4}

**NC(=O)CCCCC1CC1**

{"bond": "C-N", "radicals_formed": "[NH2] + O=[C]CCCCC1CC1", "enthalpy_of_homolysis_kcal_per_mol": 98.5}
{"bond": "C-C", "radicals_formed": "N[C]=O + [CH2]CCCC1CC1", "enthalpy_of_homolysis_kcal_per_mol": 87.6}
{"bond": "C-C", "radicals_formed": "[CH2]C(N)=O + [CH2]CCC1CC1", "enthalpy_of_homolysis_kcal_per_mol": 86.4}
{"bond": "C-C", "radicals_formed": "[CH2]CC(N)=O + [CH2]CC1CC1", "enthalpy_of_homolysis_kcal_per_mol": 89.4}
{"bond": "C-C", "radicals_formed": "[CH2]CCC(N)=O + [CH2]C1CC1", "enthalpy_of_homolysis_kcal_per_mol": 86.6}
{"bond": "C-C", "radicals_formed": "[CH2]CCCC(N)=O + [CH]1CC1", "enthalpy_of_homolysis_kcal_per_mol": 98.5}
{"bond": "N-H", "radicals_formed": "[NH]C(=O)CCCCC1CC1 + [H]", "enthalpy_of_homolysis_kcal_per_mol": 112.0}
{"bond": "C-H", "radicals_formed": "NC(=O)[CH]CCCC1CC1 + [H]", "enthalpy_of_homolysis_kcal_per_mol": 94.3}
{"bond": "C-H", "radicals_formed": "NC(=O)C[CH]CCC1CC1 + [H]", "enthalpy_of_homolysis_kcal_per_mol": 99.6}
{"bond": "C-H", "radicals_formed": "NC(=O)CC[CH]CC1CC1 + [H]", "enthalpy_of_homolysis_kcal_per_mol": 99.3}
{"bond": "C-H", "radicals_formed": "NC(=O)CCC[CH]C1CC1 + [H]", "enthalpy_of_homolysis_kcal_per_mol": 97.0}
{"bond": "C-H", "radicals_formed": "NC(=O)CCCC[C]1CC1 + [H]", "enthalpy_of_homolysis_kcal_per_mol": 106.1}
{"bond": "C-H", "radicals_formed": "NC(=O)CCCCC1[CH]C1 + [H]", "enthalpy_of_homolysis_kcal_per_mol": 108.8}

**NC(=O)CCCCC=O**

{"bond": "C-N", "radicals_formed": "[NH2] + O=[C]CCCCC=O", "enthalpy_of_homolysis_kcal_per_mol": 100.2}
{"bond": "C-C", "radicals_formed": "N[C]=O + [CH2]CCCC=O", "enthalpy_of_homolysis_kcal_per_mol": 89.2}
{"bond": "C-C", "radicals_formed": "[CH2]C(N)=O + [CH2]CCC=O", "enthalpy_of_homolysis_kcal_per_mol": 87.9}
{"bond": "C-C", "radicals_formed": "[CH2]CC(N)=O + [CH2]CC=O", "enthalpy_of_homolysis_kcal_per_mol": 90.9}
{"bond": "C-C", "radicals_formed": "[CH2]CCC(N)=O + [CH2]C=O", "enthalpy_of_homolysis_kcal_per_mol": 84.5}
{"bond": "C-C", "radicals_formed": "[CH2]CCCC(N)=O + [CH]=O", "enthalpy_of_homolysis_kcal_per_mol": 85.4}
{"bond": "N-H", "radicals_formed": "[NH]C(=O)CCCCC=O + [H]", "enthalpy_of_homolysis_kcal_per_mol": 113.8}
{"bond": "C-H", "radicals_formed": "NC(=O)[CH]CCCC=O + [H]", "enthalpy_of_homolysis_kcal_per_mol": 94.0}
{"bond": "C-H", "radicals_formed": "NC(=O)C[CH]CCC=O + [H]", "enthalpy_of_homolysis_kcal_per_mol": 97.3}
{"bond": "C-H", "radicals_formed": "NC(=O)CC[CH]CC=O + [H]", "enthalpy_of_homolysis_kcal_per_mol": 99.0}
{"bond": "C-H", "radicals_formed": "NC(=O)CCC[CH]C=O + [H]", "enthalpy_of_homolysis_kcal_per_mol": 89.3}
{"bond": "C-H", "radicals_formed": "NC(=O)CCCC[C]=O + [H]", "enthalpy_of_homolysis_kcal_per_mol": 90.5}

**NC(=O)CCCCCc1ccccc1**

{"bond": "C-N", "radicals_formed": "[NH2] + O=[C]CCCCCc1ccccc1", "enthalpy_of_homolysis_kcal_per_mol": 99.8}
{"bond": "C-C", "radicals_formed": "N[C]=O + [CH2]CCCCc1ccccc1", "enthalpy_of_homolysis_kcal_per_mol": 88.9}
{"bond": "C-C", "radicals_formed": "[CH2]C(N)=O + [CH2]CCCc1ccccc1", "enthalpy_of_homolysis_kcal_per_mol": 87.5}
{"bond": "C-C", "radicals_formed": "[CH2]CC(N)=O + [CH2]CCc1ccccc1", "enthalpy_of_homolysis_kcal_per_mol": 90.8}
{"bond": "C-C", "radicals_formed": "[CH2]CCC(N)=O + [CH2]Cc1ccccc1", "enthalpy_of_homolysis_kcal_per_mol": 91.3}
{"bond": "C-C", "radicals_formed": "[CH2]CCCC(N)=O + [CH2]c1ccccc1", "enthalpy_of_homolysis_kcal_per_mol": 78.8}
{"bond": "C-C", "radicals_formed": "[CH2]CCCCC(N)=O + [c]1ccccc1", "enthalpy_of_homolysis_kcal_per_mol": 104.1}
{"bond": "N-H", "radicals_formed": "[NH]C(=O)CCCCCc1ccccc1 + [H]", "enthalpy_of_homolysis_kcal_per_mol": 112.8}
{"bond": "C-H", "radicals_formed": "NC(=O)[CH]CCCCc1ccccc1 + [H]", "enthalpy_of_homolysis_kcal_per_mol": 95.4}
{"bond": "C-H", "radicals_formed": "NC(=O)C[CH]CCCc1ccccc1 + [H]", "enthalpy_of_homolysis_kcal_per_mol": 99.4}
{"bond": "C-H", "radicals_formed": "NC(=O)CC[CH]CCc1ccccc1 + [H]", "enthalpy_of_homolysis_kcal_per_mol": 99.4}
{"bond": "C-H", "radicals_formed": "NC(=O)CCC[CH]Cc1ccccc1 + [H]", "enthalpy_of_homolysis_kcal_per_mol": 97.4}
{"bond": "C-H", "radicals_formed": "NC(=O)CCCC[CH]c1ccccc1 + [H]", "enthalpy_of_homolysis_kcal_per_mol": 89.7}
{"bond": "C-H", "radicals_formed": "NC(=O)CCCCCc1[c]cccc1 + [H]", "enthalpy_of_homolysis_kcal_per_mol": 112.8}
{"bond": "C-H", "radicals_formed": "NC(=O)CCCCCc1c[c]ccc1 + [H]", "enthalpy_of_homolysis_kcal_per_mol": 112.7}
{"bond": "C-H", "radicals_formed": "NC(=O)CCCCCc1cc[c]cc1 + [H]", "enthalpy_of_homolysis_kcal_per_mol": 113.1}

**NC(=O)CCCCOP(=O)(O)O**

{"bond": "C-N", "radicals_formed": "[NH2] + O=[C]CCCCOP(=O)(O)O", "enthalpy_of_homolysis_kcal_per_mol": 106.4}
{"bond": "C-C", "radicals_formed": "N[C]=O + [CH2]CCCOP(=O)(O)O", "enthalpy_of_homolysis_kcal_per_mol": 96.0}
{"bond": "C-C", "radicals_formed": "[CH2]C(N)=O + [CH2]CCOP(=O)(O)O", "enthalpy_of_homolysis_kcal_per_mol": 95.2}
{"bond": "C-C", "radicals_formed": "[CH2]CC(N)=O + [CH2]COP(=O)(O)O", "enthalpy_of_homolysis_kcal_per_mol": 99.4}
{"bond": "C-C", "radicals_formed": "[CH2]CCC(N)=O + [CH2]OP(=O)(O)O", "enthalpy_of_homolysis_kcal_per_mol": 99.7}
{"bond": "C-O", "radicals_formed": "[CH2]CCCC(N)=O + [O]P(=O)(O)O", "enthalpy_of_homolysis_kcal_per_mol": 102.5}
{"bond": "O-P", "radicals_formed": "NC(=O)CCCC[O] + O=[P](O)O", "enthalpy_of_homolysis_kcal_per_mol": 121.2}
{"bond": "O-P", "radicals_formed": "NC(=O)CCCCO[P](=O)O + [OH]", "enthalpy_of_homolysis_kcal_per_mol": 125.6}
{"bond": "N-H", "radicals_formed": "[NH]C(=O)CCCCOP(=O)(O)O + [H]", "enthalpy_of_homolysis_kcal_per_mol": 112.0}
{"bond": "C-H", "radicals_formed": "NC(=O)[CH]CCCOP(=O)(O)O + [H]", "enthalpy_of_homolysis_kcal_per_mol": 94.4}
{"bond": "C-H", "radicals_formed": "NC(=O)CC[CH]COP(=O)(O)O + [H]", "enthalpy_of_homolysis_kcal_per_mol": 98.9}
{"bond": "C-H", "radicals_formed": "NC(=O)CCC[CH]OP(=O)(O)O + [H]", "enthalpy_of_homolysis_kcal_per_mol": 97.5}
{"bond": "O-H", "radicals_formed": "NC(=O)CCCCOP([O])(=O)O + [H]", "enthalpy_of_homolysis_kcal_per_mol": 116.4}

**NC(=O)CCCCOS(=O)(=O)O**

{"bond": "C-N", "radicals_formed": "[NH2] + O=[C]CCCCOS(=O)(=O)O", "enthalpy_of_homolysis_kcal_per_mol": 104.0}
{"bond": "C-C", "radicals_formed": "N[C]=O + [CH2]CCCOS(=O)(=O)O", "enthalpy_of_homolysis_kcal_per_mol": 95.0}
{"bond": "C-C", "radicals_formed": "[CH2]C(N)=O + [CH2]CCOS(=O)(=O)O", "enthalpy_of_homolysis_kcal_per_mol": 93.9}
{"bond": "C-C", "radicals_formed": "[CH2]CC(N)=O + [CH2]COS(=O)(=O)O", "enthalpy_of_homolysis_kcal_per_mol": 98.2}
{"bond": "C-C", "radicals_formed": "[CH2]CCC(N)=O + [CH2]OS(=O)(=O)O", "enthalpy_of_homolysis_kcal_per_mol": 99.9}
{"bond": "C-O", "radicals_formed": "[CH2]CCCC(N)=O + [O]S(=O)(=O)O", "enthalpy_of_homolysis_kcal_per_mol": 98.6}
{"bond": "O-S", "radicals_formed": "NC(=O)CCCC[O] + O=[S](=O)O", "enthalpy_of_homolysis_kcal_per_mol": 91.9}
{"bond": "O-S", "radicals_formed": "NC(=O)CCCCO[S](=O)=O + [OH]", "enthalpy_of_homolysis_kcal_per_mol": 100.0}
{"bond": "N-H", "radicals_formed": "[NH]C(=O)CCCCOS(=O)(=O)O + [H]", "enthalpy_of_homolysis_kcal_per_mol": 115.6}
{"bond": "C-H", "radicals_formed": "NC(=O)[CH]CCCOS(=O)(=O)O + [H]", "enthalpy_of_homolysis_kcal_per_mol": 94.9}
{"bond": "C-H", "radicals_formed": "NC(=O)C[CH]CCOS(=O)(=O)O + [H]", "enthalpy_of_homolysis_kcal_per_mol": 97.9}
{"bond": "C-H", "radicals_formed": "NC(=O)CC[CH]COS(=O)(=O)O + [H]", "enthalpy_of_homolysis_kcal_per_mol": 97.1}
{"bond": "C-H", "radicals_formed": "NC(=O)CCC[CH]OS(=O)(=O)O + [H]", "enthalpy_of_homolysis_kcal_per_mol": 98.5}
{"bond": "O-H", "radicals_formed": "NC(=O)CCCCOS([O])(=O)=O + [H]", "enthalpy_of_homolysis_kcal_per_mol": 115.2}